Relaxed molecules, computed positions (bohr). Atoms in no particular order

{"atoms": ["H", "H", "H", "H", "C", "H", "H", "C", "Si", "C", "H", "C", "C", "H", "H", "C", "C", "H", "H", "H", "H", "C", "H", "H", "H", "H", "H", "C"],
 "positions": [[-1.82, -2.902, -3.027], [3.752, 1.279, -0.877], [-4.871, 1.319, -5.231], [-6.865, 1.699, 1.146], [4.398, -1.742, 1.778], [-2.158, 4.974, 1.588], [-4.929, 4.309, -3.762], [-3.768, 2.638, -4.092], [-2.767, 1.163, -1.043], [-5.604, 0.111, 0.773], [1.885, -4.215, 3.755], [5.046, -0.295, -0.577], [-0.925, 3.483, 0.875], [-1.622, -4.276, 1.288], [0.927, -1.06, -2.81], [-0.091, -3.103, 0.59], [6.072, -1.874, 3.682], [-2.134, 3.217, -5.206], [5.654, -2.922, 5.384], [7.881, -0.935, 3.569], [-5.066, -0.703, 2.588], [-0.731, -1.68, -1.764], [-0.038, 2.565, 2.494], [-6.677, -1.31, -0.269], [4.953, -1.507, -2.239], [0.558, 4.381, -0.24], [6.953, 0.459, -0.436], [1.985, -3.071, 2.059]]}

Bonds of each atom but hydrogen, with their lengths:
C5: C12 2.839, C17 2.539, C28 2.769
C8: H3 2.062, H7 2.061, Si9 3.532, H18 2.061
Si9: C8 3.532, C10 3.529, C13 3.529, C22 3.570
C10: H4 2.062, Si9 3.529, H21 2.061, H24 2.063
C12: H2 2.060, C5 2.839, H25 2.059, H27 2.055
C13: H6 2.062, Si9 3.529, H23 2.062, H26 2.061
C16: H14 2.051, C22 2.824, C28 2.543
C17: C5 2.539, H19 2.042, H20 2.041
C22: H1 2.067, Si9 3.570, H15 2.056, C16 2.824
C28: C5 2.769, H11 2.048, C16 2.543

Double bonds: C5=C17, C16=C28

C28=C16 Z: C5 and C22 on the same side

SMILES: C=C(C)/C=C\C[Si](C)(C)C

Atoms in the order of the SMILES: C17, C5, C12, C28, C16, C22, Si9, C10, C13, C8


{"atoms": ["H", "O", "H", "H", "C", "H", "H", "H", "H", "H", "C", "C", "C", "O", "H", "H", "C", "C", "N", "C", "H"],
 "positions": [[4.737, -1.283, 0.997], [2.817, -4.946, -1.299], [2.755, -8.54, -2.536], [-1.153, 1.159, -1.628], [-2.987, 4.58, 2.309], [3.06, 2.956, 1.474], [-2.277, 5.613, -1.518], [-2.536, 0.689, 3.027], [-3.917, 6.314, 2.882], [-0.294, -7.274, -1.843], [2.966, -0.798, 0.122], [2.028, 1.583, 0.359], [1.61, -2.705, -1.28], [-0.417, -2.401, -2.347], [1.292, -6.34, -4.634], [-4.716, 2.411, 5.147], [1.547, -6.891, -2.672], [-1.243, 4.81, 0.076], [-0.102, 2.469, -0.714], [-3.433, 2.445, 3.561], [0.265, 6.151, 0.518]]}

Bonds of each atom but hydrogen, with their lengths:
O2: C13 2.545, C17 2.698
C5: H9 2.049, C18 2.843, C20 2.515
C11: H1 2.034, C12 2.570, C13 2.728
C12: H6 2.048, C11 2.570, N19 2.544
C13: O2 2.545, C11 2.728, O14 2.311
O14: C13 2.311
C17: O2 2.698, H3 2.049, H10 2.055, H15 2.054
C18: C5 2.843, H7 2.063, N19 2.721, H21 2.066
N19: H4 1.912, C12 2.544, C18 2.721
C20: C5 2.515, H8 2.043, H16 2.040

Double bonds: C5=C20, C11=C12, C13=O14

C12=C11 Z: N19 and C13 on the same side

SMILES: C=CCN/C=C\C(=O)OC

Atoms in the order of the SMILES: C20, C5, C18, N19, C12, C11, C13, O14, O2, C17